Distorted molecules: calculated forces (eV/Å, ±0.009) and positions (Å); atoms in the order of the SMILES, hydrogens last

**C[S@@](=O)\C=C/C=C/C=C/F**

Energy above the relaxed shape: 2.76 eV

19
forces, positions
C 1.21 -0.57 1.27 3.31 -1.77 -0.31
S -5.35 -1.78 -6.69 2.96 -0.13 -0.72
O 3.60 1.55 2.20 1.55 -0.65 -1.92
C 0.74 0.97 2.47 1.97 0.35 0.53
C -0.26 -0.26 -0.60 0.69 0.64 0.81
C 0.03 0.04 -0.09 -0.48 0.45 -0.04
C 0.01 0.05 0.10 -1.71 0.77 0.41
C -0.02 -0.03 -0.02 -2.90 0.60 -0.39
C 0.00 -0.01 -0.03 -4.11 0.92 0.08
F 0.04 0.01 0.02 -5.21 0.76 -0.67
H -0.19 0.47 -0.19 2.48 -2.36 0.08
H 0.45 -1.10 0.47 4.03 -1.54 0.47
H -0.02 0.33 -0.10 3.79 -2.29 -1.13
H -0.53 0.42 1.15 2.75 0.57 1.25
H 0.11 -0.10 0.00 0.49 1.07 1.79
H 0.20 -0.01 -0.01 -0.33 0.04 -1.03
H -0.02 0.02 0.02 -1.83 1.17 1.41
H 0.01 0.00 0.01 -2.81 0.20 -1.39
H 0.00 0.01 0.02 -4.32 1.32 1.05

**COP(=O)(OC)c1ccccc1**

Energy above the relaxed shape: 0.33 eV

23
forces, positions
C 0.23 -0.02 1.41 2.98 -1.02 1.41
O 0.35 -0.37 0.34 1.59 -0.69 1.26
P -0.29 3.32 1.21 1.18 0.05 -0.05
O -0.49 -1.22 -0.01 1.92 1.31 -0.35
O 0.06 -1.22 -1.20 1.30 -1.06 -1.10
C 0.15 1.30 0.15 1.17 -0.70 -2.47
C 0.43 -2.49 -0.26 -0.58 0.40 0.24
C 1.43 0.42 0.09 -1.45 -0.68 0.51
C -1.41 -0.08 -0.09 -2.78 -0.45 0.73
C 2.87 2.23 -0.70 -3.32 0.82 0.63
C -0.79 -1.96 0.35 -2.42 1.92 0.33
C -0.68 1.20 0.39 -1.07 1.66 0.12
H 0.02 -0.47 -0.59 3.30 -1.76 0.72
H -0.21 0.30 -0.62 3.11 -1.43 2.43
H -0.19 0.14 -0.08 3.62 -0.14 1.32
H -0.10 -0.40 0.08 1.86 0.12 -2.71
H 0.22 -0.80 -0.52 1.37 -1.56 -3.05
H -0.23 -0.11 0.06 0.17 -0.33 -2.68
H 0.05 -0.16 -0.08 -1.05 -1.68 0.62
H 0.02 -0.39 0.14 -3.46 -1.25 0.93
H -1.27 0.04 0.23 -4.33 1.03 0.78
H -0.20 0.34 -0.08 -2.79 2.92 0.29
H 0.03 0.41 -0.20 -0.35 2.44 -0.06

**CC(=O)O/C=C\CO**

Energy above the relaxed shape: 1.49 eV

16
forces, positions
C 0.00 0.00 -0.02 2.68 0.07 1.04
C 0.03 -0.04 0.01 1.77 -0.80 0.24
O -0.02 0.03 0.00 2.06 -1.84 -0.29
O -0.01 -0.01 -0.02 0.52 -0.26 0.19
C 0.02 0.04 0.01 -0.44 -0.95 -0.52
C -0.05 0.23 -0.31 -1.68 -0.47 -0.62
C -0.75 -1.45 2.57 -2.15 0.82 -0.04
O 4.73 2.19 -6.21 -2.87 1.65 -0.85
H 0.00 0.01 0.00 2.75 1.05 0.57
H -0.01 0.00 0.01 2.28 0.21 2.04
H 0.00 0.00 0.00 3.66 -0.39 1.09
H -0.01 -0.01 0.02 -0.10 -1.88 -0.95
H -0.02 -0.02 0.00 -2.39 -1.05 -1.19
H 0.09 0.19 -0.15 -1.36 1.30 0.53
H 0.46 -0.88 1.06 -2.99 0.65 0.64
H -4.48 -0.27 3.03 -1.96 1.84 -1.68

**C=C(CO/C=C/C(F)(F)F)S(C)(=O)=O**

Energy above the relaxed shape: 0.56 eV

23
forces, positions
C -0.79 0.55 -0.66 -1.34 2.05 -1.76
C 1.08 0.05 0.87 -0.64 1.57 -0.75
C -1.17 0.55 -1.37 -0.81 0.21 -0.10
O 0.82 -1.42 0.31 0.31 -0.56 -0.38
C 3.28 1.91 -2.20 0.30 -1.82 0.18
C -1.21 -2.63 1.72 -0.62 -2.34 0.91
C -1.34 2.35 -1.13 -0.47 -3.77 1.45
F -0.36 -0.01 1.73 -0.53 -3.78 2.75
F -0.65 -0.45 -0.08 -1.47 -4.52 0.98
F 2.20 -0.98 -0.85 0.63 -4.33 1.10
S -0.16 -4.12 4.08 0.58 2.66 -0.02
C 1.05 2.06 -0.52 2.12 2.02 -0.54
O 0.11 0.76 -2.58 0.48 2.38 1.44
O -0.42 3.13 -1.17 0.42 3.93 -0.54
H -0.11 -0.95 0.23 -1.19 3.09 -2.12
H 0.15 0.34 -0.14 -2.13 1.43 -2.18
H 0.27 0.29 0.61 -1.69 -0.27 -0.59
H -0.27 0.06 0.51 -0.93 0.33 0.96
H -0.89 0.19 0.19 1.26 -2.31 -0.05
H -0.80 0.46 0.21 -1.54 -1.88 1.16
H 0.08 -1.37 0.46 2.25 1.03 -0.22
H -0.06 -0.12 0.03 2.18 2.13 -1.62
H -0.80 -0.63 -0.26 2.90 2.70 -0.09

**CN(/C=C/c1ccccc1)CC#N**

Energy above the relaxed shape: 2.52 eV

25
forces, positions
C 0.35 -1.08 -2.86 -1.75 -0.84 2.91
N 0.11 4.69 0.50 -1.68 0.02 1.75
C 1.70 -1.45 -3.05 -0.87 -0.26 0.71
C -3.11 -5.82 1.80 -0.05 0.52 -0.11
C 0.78 1.12 -1.44 0.64 -0.06 -1.23
C -1.26 -1.11 0.55 1.76 0.65 -1.70
C 1.02 0.57 -0.60 2.45 0.19 -2.79
C -1.72 -0.80 0.23 2.06 -0.93 -3.49
C 3.30 -2.04 -4.09 0.85 -1.59 -3.07
C -4.35 -0.56 4.54 0.20 -1.15 -2.03
C -1.34 -1.41 3.08 -1.48 1.49 2.11
C -17.62 -4.99 -10.73 -0.18 1.82 2.83
N 16.43 4.53 9.85 0.68 2.06 3.35
H 1.06 -0.23 1.38 -0.83 -0.74 3.39
H -0.10 0.60 0.82 -1.85 -1.86 2.47
H -1.00 0.04 1.10 -2.59 -0.53 3.45
H 0.40 0.33 -0.02 -0.99 -1.32 0.44
H 0.97 4.37 0.83 0.08 1.46 0.15
H 0.31 0.38 0.13 2.05 1.53 -1.16
H 0.08 -0.14 -0.13 3.32 0.76 -3.11
H 0.09 -0.03 0.04 2.59 -1.26 -4.37
H 0.26 1.53 0.73 0.54 -2.54 -3.62
H 2.19 1.55 -0.85 -0.78 -1.75 -1.67
H 1.15 -0.34 -0.55 -2.33 1.74 2.83
H 0.28 0.29 -1.27 -1.68 2.16 1.32

**CCC/N=C\Br**

Energy above the relaxed shape: 1.83 eV

14
forces, positions
C 4.30 4.27 5.93 1.09 1.45 -0.29
C -2.03 -1.88 -0.60 0.20 0.66 0.51
C -1.04 -0.97 0.34 -0.53 -0.07 -0.61
N -0.13 -0.18 -0.15 -1.57 -0.93 -0.06
C -0.07 0.03 0.00 -1.37 -2.11 0.24
Br 0.02 -0.01 -0.02 0.31 -3.08 0.04
H -1.09 1.01 -1.47 0.79 2.36 -0.70
H 1.00 -1.24 -1.35 1.99 1.06 -0.63
H -1.42 -1.44 -2.53 1.77 2.13 0.75
H 0.24 0.18 -0.14 0.66 -0.07 1.17
H 0.21 0.23 -0.15 -0.54 1.21 1.11
H 0.00 0.01 0.05 -1.01 0.65 -1.27
H 0.00 0.01 0.05 0.18 -0.66 -1.19
H 0.01 -0.01 0.04 -2.12 -2.76 0.67